Enthalpies of isomers (calculated, gas phase, 298.15 K)

**C6H10O3 (±0.19 kcal/mol)**

| isomer | ΔH relative to the lowest isomer listed (kcal/mol) |
| --- | --- |
| CCCOC(=O)/C=C\O | 0.0 |
| CCCOC(=O)/C=C/O | 7.0 |

**C11H17N3 (±0.2 kcal/mol)**

| isomer | ΔH relative to the lowest isomer listed (kcal/mol) |
| --- | --- |
| C=C[C@@H]1CCN[C@H](Cc2c[nH]cn2)C1 | 0.0 |
| C=C[C@@H]1CCN[C@@H](Cc2c[nH]cn2)C1 | 2.6 |

**C9H15NO (±0.5 kcal/mol)**

| isomer | ΔH relative to the lowest isomer listed (kcal/mol) |
| --- | --- |
| O=CN(CC1CC1)CC1CC1 | 0.0 |
| C=CC[C@@H](CC1CCC1)N=O | 44.0 |
| CC#CC[C@@H](N=O)C(C)(C)C | 44.5 |
| C#CCC[C@@H](N=O)C(C)(C)C | 47.6 |
| O=N[C@@H](CC1CCC1)C1CC1 | 49.6 |